Dissociation curves, calculated (gas phase, molecules kept rigid in the shapes that they have in contact, zero with the same shapes far apart, ±0.4 kJ/mol)

FC(F)C=S and Fc1ccccc1, S···C:

| distance (Å) | interaction energy (kJ/mol) |
| --- | --- |
| 3.42 | -8 |
| 3.62 | -15 |
| 3.82 | -17 |
| 4.02 | -16 |
| 4.22 | -14 |
| 4.52 | -10 |
| 4.82 | -8 |
| 5.32 | -5 |
| 5.82 | -3 |
| 6.82 | -1 |
| 7.82 | -1 |
| 9.82 | 0 |

CCC/C=C/F and S, C···S:

| distance (Å) | interaction energy (kJ/mol) |
| --- | --- |
| 3.22 | -6 |
| 3.42 | -11 |
| 3.62 | -12 |
| 3.82 | -11 |
| 4.02 | -10 |
| 4.32 | -8 |
| 4.62 | -6 |
| 5.12 | -4 |
| 5.62 | -2 |
| 6.62 | -1 |
| 7.62 | -1 |
| 9.62 | 0 |

CF and c1ccc2ccccc2c1, C···C:

| distance (Å) | interaction energy (kJ/mol) |
| --- | --- |
| 2.90 | -6 |
| 3.10 | -12 |
| 3.30 | -14 |
| 3.50 | -13 |
| 3.70 | -12 |
| 4.00 | -9 |
| 4.30 | -7 |
| 4.80 | -5 |
| 5.30 | -3 |
| 6.30 | -1 |
| 7.30 | -1 |
| 9.30 | 0 |

C#CCC#[N+][O-] and CO, O···H:

| distance (Å) | interaction energy (kJ/mol) |
| --- | --- |
| 1.65 | -7 |
| 1.85 | -21 |
| 2.05 | -24 |
| 2.25 | -22 |
| 2.45 | -19 |
| 2.75 | -15 |
| 3.05 | -11 |
| 3.55 | -7 |
| 4.05 | -5 |
| 5.05 | -3 |
| 6.05 | -2 |
| 8.05 | -1 |

O=C(Br)CCO and c1ccoc1, Br···C:

| distance (Å) | interaction energy (kJ/mol) |
| --- | --- |
| 3.47 | -11 |
| 3.67 | -20 |
| 3.87 | -22 |
| 4.07 | -21 |
| 4.27 | -18 |
| 4.57 | -14 |
| 4.87 | -11 |
| 5.37 | -7 |
| 5.87 | -4 |
| 6.87 | -2 |
| 7.87 | -1 |
| 9.87 | 0 |

CCC(=N)OC and c1ccncc1, H···N:

| distance (Å) | interaction energy (kJ/mol) |
| --- | --- |
| 1.82 | -10 |
| 2.02 | -18 |
| 2.22 | -20 |
| 2.42 | -19 |
| 2.62 | -17 |
| 2.92 | -13 |
| 3.22 | -10 |
| 3.72 | -6 |
| 4.22 | -4 |
| 5.22 | -2 |
| 6.22 | -1 |
| 8.22 | 0 |